**Bond dissociation enthalpies, computed (isolated molecules, 298.15 K, from a machine-learned potential, ±0.5 kcal/mol)**

**C1CCSCOC1**

| bond | radicals formed | bond dissociation enthalpy (kcal/mol) |
| --- | --- | --- |
| C-H | [CH]1CCSCOC1 + hydrogen atom, [H] | 97.6 |
| C-H | [CH]1CCOCSC1 + hydrogen atom, [H] | 97.3 |
| C-H | [CH]1CCCOCS1 + hydrogen atom, [H] | 91.9 |
| C-H | [CH]1OCCCCS1 + hydrogen atom, [H] | 89.4 |
| C-H | [CH]1CCCSCO1 + hydrogen atom, [H] | 93.7 |

**CSC(C)CS(C)(=O)=O**

| bond | radicals formed | bond dissociation enthalpy (kcal/mol) |
| --- | --- | --- |
| C-S | methyl radical, [CH3] + CC([S])CS(C)(=O)=O | 74.4 |
| C-S | C[S] + C[CH]CS(C)(=O)=O | 69.2 |
| C-C | CS[CH]CS(C)(=O)=O + methyl radical, [CH3] | 79.8 |
| C-C | C[CH]SC + [CH2]S(C)(=O)=O | 84.7 |
| C-S | [CH2]C(C)SC + C[S](=O)=O | 70.4 |
| C-S | CSC(C)C[S](=O)=O + methyl radical, [CH3] | 71.0 |
| C-H | [CH2]SC(C)CS(C)(=O)=O + hydrogen atom, [H] | 93.3 |
| C-H | CS[C](C)CS(C)(=O)=O + hydrogen atom, [H] | 89.3 |
| C-H | [CH2]C(CS(C)(=O)=O)SC + hydrogen atom, [H] | 101.2 |
| C-H | CSC(C)[CH]S(C)(=O)=O + hydrogen atom, [H] | 98.3 |
| C-H | [CH2]S(=O)(=O)CC(C)SC + hydrogen atom, [H] | 103.8 |

**NCC1CCC(Cl)C1**

| bond | radicals formed | bond dissociation enthalpy (kcal/mol) |
| --- | --- | --- |
| C-N | amino radical, [NH2] + [CH2]C1CCC(Cl)C1 | 86.2 |
| C-C | [CH2]N + ClC1C[CH]CC1 | 79.4 |
| C-Cl | NCC1C[CH]CC1 + chlorine atom, [Cl] | 83.4 |
| N-H | [NH]CC1CCC(Cl)C1 + hydrogen atom, [H] | 98.9 |
| C-H | N[CH]C1CCC(Cl)C1 + hydrogen atom, [H] | 92.2 |
| C-H | NC[C]1CCC(Cl)C1 + hydrogen atom, [H] | 95.5 |
| C-H | NCC1[CH]CC(Cl)C1 + hydrogen atom, [H] | 96.8 |
| C-H | NCC1C[CH]C(Cl)C1 + hydrogen atom, [H] | 95.8 |
| C-H | NCC1CC[C](Cl)C1 + hydrogen atom, [H] | 95.2 |
| C-H | NCC1[CH]C(Cl)CC1 + hydrogen atom, [H] | 95.7 |

**CN=C(C)CN**

| bond | radicals formed | bond dissociation enthalpy (kcal/mol) |
| --- | --- | --- |
| C-N | methyl radical, [CH3] + CC(=[N])CN | 72.8 |
| C-C | CN=[C]CN + methyl radical, [CH3] | 87.7 |
| C-C | C[C]=NC + [CH2]N | 80.1 |
| C-N | [CH2]C(C)=NC + amino radical, [NH2] | 75.9 |
| C-H | [CH2]N=C(C)CN + hydrogen atom, [H] | 88.1 |
| C-H | [CH2]C(CN)=NC + hydrogen atom, [H] | 92.8 |
| C-H | CN=C(C)[CH]N + hydrogen atom, [H] | 76.9 |
| N-H | CN=C(C)C[NH] + hydrogen atom, [H] | 99.7 |

**C1Cc2[nH]nnc2S1**

| bond | radicals formed | bond dissociation enthalpy (kcal/mol) |
| --- | --- | --- |
| C-H | [CH]1Cc2[nH]nnc2S1 + hydrogen atom, [H] | 90.5 |
| C-H | [CH]1CSc2nn[nH]c21 + hydrogen atom, [H] | 83.2 |
| N-H | C1CC2=C(N=N[N]2)S1 + hydrogen atom, [H] | 90.4 |

**CC(=O)NCC=CF**

| bond | radicals formed | bond dissociation enthalpy (kcal/mol) |
| --- | --- | --- |
| C-C | methyl radical, [CH3] + O=[C]NCC=CF | 88.7 |
| C-N | acetyl radical, C[C]=O + [NH]CC=CF | 96.8 |
| C-N | CC([NH])=O + [CH2]C=CF | 80.5 |
| C-C | [CH2]NC(C)=O + [CH]=CF | 97.7 |
| C-F | [CH]=CCNC(C)=O + fluorine atom, [F] | 124.0 |
| C-H | [CH2]C(=O)NCC=CF + hydrogen atom, [H] | 98.5 |
| N-H | CC(=O)[N]CC=CF + hydrogen atom, [H] | 108.6 |
| C-H | CC(=O)N[CH]C=CF + hydrogen atom, [H] | 80.8 |
| C-H | CC(=O)NC[C]=CF + hydrogen atom, [H] | 112.6 |
| C-H | CC(=O)NCC=[C]F + hydrogen atom, [H] | 113.0 |